Bonds broken and formed (computed, gas phase, 298.15 K, bond dissociation enthalpies in kJ/mol, from a machine-learned potential, ±2 kJ/mol)

CC(=O)CC=CC(=O)CCO + CCl (chloromethane) → CCC=CC(=O)CCO + CC(=O)Cl (acetyl chloride); broken C-C in CC(=O)CC=CC(=O)CCO 276, C-Cl in CCl (chloromethane) 350; formed C-C in CCC=CC(=O)CCO 304, C-Cl in CC(=O)Cl (acetyl chloride) 352; ΔH 626 - 656 = -30 kJ/mol

CC(C)(C)CC(=O)OCF + Cl (hydrogen chloride) → CC(C)(CCl)CC(=O)OCF + [H][H] (hydrogen); broken C-H in CC(C)(C)CC(=O)OCF 430, Cl-H in Cl (hydrogen chloride) 431; formed C-Cl in CC(C)(CCl)CC(=O)OCF 359, H-H in [H][H] (hydrogen) 435; ΔH 861 - 794 = 67 kJ/mol